## Enthalpies of isomers (computed, isolated molecules, 298.15 K)

### C14H22O2S (±0.012 eV)

isomer: enthalpy above the lowest of these (eV)
O=C(C1CCCCCC1)[C@H]1SC[C@@H]2CCO[C@@H]21: 0.000
O=C(C1CCCCCC1)[C@H]1SC[C@H]2CCO[C@H]21: 0.142
O=C(C1CCCCCC1)[C@H]1SC[C@H]2CCO[C@@H]21: 0.451
O=C(C1CCCCCC1)[C@H]1SC[C@@H]2CCO[C@H]21: 0.464

### C9H10FNO3S (±0.03 eV)

CS(=O)(=O)CC(=O)Nc1cccc(F)c1: 0.000
CS(=O)(=O)c1cccc(C(=O)NCF)c1: 0.088
CC(=O)c1cccc(S(=O)(=O)NCF)c1: 0.423
CC(=O)CNS(=O)(=O)c1cccc(F)c1: 0.583

### C10H11NO4 (±0.03 eV)

O=C(CCO)Nc1cccc(C(=O)O)c1: 0.000
CC(=O)NCOC(=O)c1cccc(O)c1: 0.135
NC(=O)CC(=O)OCOc1ccccc1: 0.559
COc1ccc(/C(CC(=O)O)=N/O)cc1: 2.354

### C8H10N2O (±0.02 eV)

CC(=O)c1ccc(CN)nc1: 0.000
CC(=O)NC1=CCC[C@H]1C#N: 0.003
CCc1cnc(C(C)=O)cn1: 0.040
NC(=O)c1ccc(C2CC2)[nH]1: 0.088
OCc1cnc(C2CC2)nc1: 1.000
NC/N=C/C=C/c1ccco1: 1.465
C=Cc1cc(N)cc(NO)c1: 1.825
CC#Cc1cc(COC)n[nH]1: 2.471